Vibrations (computed, gas phase, harmonic):

CC(=O)Nc1ccc2ccc(N(C)C)nc2c1, C13H15N3O

Vibrational wavenumbers, cm⁻¹: 26, 45, 51, 73, 85, 106, 128, 147, 150, 192, 208, 272, 299, 314, 320, 380, 410, 446, 474, 507, 511, 535, 539, 617, 635, 638, 646, 688, 707, 784, 790, 809, 811, 852, 874, 919, 956, 978, 989, 991, 1014, 1030, 1057, 1087, 1131, 1145, 1163, 1172, 1200, 1218, 1236, 1270, 1281, 1308, 1341, 1377, 1402, 1408, 1419, 1442, 1445, 1474, 1479, 1489, 1498, 1501, 1511, 1517, 1537, 1562, 1566, 1618, 1657, 1672, 1763, 2998, 3006, 3054, 3096, 3105, 3129, 3140, 3165, 3169, 3173, 3176, 3179, 3232, 3261, 3636
Zero-point energy: 165.0 kcal/mol
Entropy at 298.15 K (vibrations below 60 cm^-1 counted as 60): 539.7 J/(mol K)
Rotational constants (GHz): 1.339, 0.205, 0.179

CO[C@@]1(S)C[C@@](C=O)(C(F)(F)F)O[C@@](F)(N(C)C)S1, C9H13F4NO3S2

Vibrational wavenumbers, cm⁻¹: 44, 66, 76, 84, 88, 98, 114, 139, 145, 158, 194, 204, 209, 216, 222, 256, 262, 275, 285, 313, 325, 335, 344, 362, 370, 383, 409, 446, 481, 497, 529, 548, 572, 575, 626, 643, 708, 738, 747, 809, 884, 908, 924, 977, 990, 1001, 1061, 1079, 1100, 1120, 1133, 1139, 1165, 1182, 1187, 1199, 1209, 1232, 1243, 1247, 1275, 1300, 1303, 1350, 1381, 1403, 1448, 1470, 1474, 1478, 1500, 1502, 1504, 1514, 1515, 1527, 1786, 2672, 2991, 2997, 3020, 3035, 3070, 3105, 3106, 3112, 3129, 3163, 3167, 3170
Zero-point energy: 143.4 kcal/mol
Entropy at 298.15 K (vibrations below 60 cm^-1 counted as 60): 609.4 J/(mol K)
Rotational constants (GHz): 0.385, 0.320, 0.239

CO[C@@]1(S)C[C@@](C=O)(C(F)(F)F)O[C@](F)(N(C)C)S1, C9H13F4NO3S2

Vibrational wavenumbers, cm⁻¹: 35, 53, 71, 84, 105, 119, 119, 132, 163, 168, 188, 202, 212, 226, 234, 247, 263, 270, 289, 331, 341, 354, 364, 374, 394, 405, 417, 436, 470, 513, 526, 551, 561, 575, 625, 677, 715, 736, 751, 810, 886, 912, 933, 959, 995, 1033, 1050, 1059, 1077, 1109, 1124, 1137, 1150, 1177, 1183, 1191, 1212, 1232, 1237, 1252, 1259, 1296, 1303, 1339, 1376, 1393, 1444, 1472, 1475, 1481, 1498, 1503, 1507, 1513, 1516, 1529, 1791, 2660, 2994, 3009, 3012, 3032, 3069, 3105, 3108, 3114, 3127, 3154, 3163, 3173
Zero-point energy: 143.6 kcal/mol
Entropy at 298.15 K (vibrations below 60 cm^-1 counted as 60): 603.3 J/(mol K)
Rotational constants (GHz): 0.387, 0.330, 0.241

NC[C@@H]1CC[C@@H]2CCSC[C@@H]2[C@@H]1Cl, C10H18ClNS

Vibrational wavenumbers, cm⁻¹: 71, 101, 118, 128, 157, 194, 221, 236, 265, 278, 297, 319, 343, 399, 430, 459, 498, 596, 602, 658, 683, 718, 752, 787, 812, 850, 860, 880, 932, 948, 959, 988, 996, 1028, 1055, 1065, 1085, 1093, 1112, 1116, 1138, 1166, 1182, 1193, 1234, 1243, 1257, 1278, 1295, 1304, 1315, 1327, 1330, 1343, 1349, 1363, 1376, 1384, 1398, 1407, 1417, 1430, 1465, 1474, 1488, 1492, 1504, 1513, 1662, 2965, 2974, 2978, 2988, 3017, 3022, 3028, 3032, 3041, 3065, 3069, 3088, 3094, 3099, 3106, 3110, 3507, 3595
Zero-point energy: 171.8 kcal/mol
Entropy at 298.15 K (vibrations below 60 cm^-1 counted as 60): 465.5 J/(mol K)
Rotational constants (GHz): 1.161, 0.433, 0.374

NC[C@@H]1CC[C@@H]2CCSC[C@H]2[C@@H]1Cl, C10H18ClNS

Vibrational wavenumbers, cm⁻¹: 46, 83, 124, 146, 154, 178, 225, 229, 272, 283, 298, 325, 357, 371, 434, 460, 492, 510, 559, 617, 692, 714, 778, 791, 819, 855, 873, 900, 919, 944, 973, 1008, 1030, 1041, 1056, 1084, 1096, 1100, 1119, 1141, 1163, 1172, 1181, 1198, 1211, 1234, 1261, 1269, 1288, 1298, 1317, 1320, 1324, 1346, 1355, 1358, 1374, 1388, 1395, 1397, 1405, 1431, 1465, 1473, 1481, 1494, 1506, 1513, 1665, 2993, 3007, 3016, 3018, 3021, 3031, 3036, 3039, 3044, 3066, 3071, 3076, 3088, 3094, 3099, 3107, 3504, 3589
Zero-point energy: 171.9 kcal/mol
Entropy at 298.15 K (vibrations below 60 cm^-1 counted as 60): 469.7 J/(mol K)
Rotational constants (GHz): 1.066, 0.400, 0.330

NC[C@@H]1CC[C@H]2CCSC[C@@H]2[C@@H]1Cl, C10H18ClNS

Vibrational wavenumbers, cm⁻¹: 70, 85, 109, 141, 170, 204, 214, 248, 260, 285, 299, 326, 354, 365, 439, 482, 514, 522, 536, 633, 690, 700, 775, 791, 836, 851, 871, 904, 914, 930, 980, 1000, 1018, 1035, 1070, 1072, 1086, 1093, 1117, 1130, 1145, 1167, 1191, 1196, 1225, 1241, 1249, 1269, 1288, 1299, 1307, 1320, 1329, 1338, 1351, 1359, 1383, 1391, 1399, 1401, 1410, 1428, 1468, 1474, 1481, 1492, 1498, 1508, 1666, 2993, 3003, 3005, 3012, 3014, 3017, 3032, 3036, 3050, 3063, 3068, 3076, 3081, 3099, 3105, 3106, 3503, 3588
Zero-point energy: 171.9 kcal/mol
Entropy at 298.15 K (vibrations below 60 cm^-1 counted as 60): 467.1 J/(mol K)
Rotational constants (GHz): 1.113, 0.397, 0.345